Geometry (computed, gas phase, Å, at the energy minimum)

34
C11H20O2Si
H 2.1140 2.7344 1.0144
H -1.9075 -1.5962 3.1878
O 0.0668 -1.6730 0.4751
H -1.5579 -2.8915 -2.5641
H -0.5909 2.7665 4.2810
C -0.4696 -2.8166 -2.5645
H -2.0779 -0.4565 1.7374
H -0.1154 -3.1045 -3.5553
H -0.6078 1.2908 3.2827
H 1.3761 0.2866 1.3022
H 2.3696 -1.2128 -3.0867
H -1.7307 0.1453 -3.2743
H 2.3670 -1.6871 -1.3855
C 1.0782 2.4777 1.2335
Si 0.0936 -1.0944 -2.1302
H 0.4257 3.1582 0.6801
C 0.7687 1.0627 0.8486
H -1.6297 -0.8367 -0.3618
C -1.5620 -1.2718 2.2196
H 0.0011 -2.6939 2.1976
C 0.8628 2.7261 2.7195
C -0.5416 -0.6948 -0.3762
H -1.2829 2.7705 2.6328
H -0.3063 1.1697 -3.0695
C -0.5132 -1.8948 1.6822
H 2.2788 0.0192 -1.8249
H -0.0817 -3.5371 -1.8441
O 1.7456 3.1741 3.4167
C -0.6401 0.1585 -3.3047
C -0.4936 2.3759 3.2732
H -0.3372 -0.0593 -4.3300
C 1.9512 -0.9822 -2.1058
C -0.2199 0.7087 0.0271
H -0.8332 1.4783 -0.4339
SMILES: C=CO[C@@H](/C=C/CC(C)=O)[Si](C)(C)C

32
C14H16O2
C 0.2613 2.8435 0.9642
H 1.1568 3.5126 2.7977
H 2.4909 -0.2894 1.3325
H -4.2612 -0.1891 1.4028
C 3.1259 -0.5643 -1.6589
H -1.5173 -0.9687 -1.9818
H 2.5786 1.5024 3.0375
H -2.4881 -0.3812 1.3050
H 4.0700 0.9746 -2.6739
H -3.4656 -1.6634 2.0012
C 1.8621 0.5850 1.2377
O 2.1021 -1.1634 -0.9979
C -3.5973 -1.5311 -0.1214
H 0.6309 0.0025 -1.8500
C 1.9124 1.5961 2.1914
H 2.3741 1.3874 -2.0603
C -2.4408 -2.4066 -0.5840
H 0.0494 -1.9364 0.4671
C -1.3237 -1.5345 -1.0759
C 3.1730 0.6703 -2.1593
C 0.2129 1.8334 0.0105
H -2.8122 -3.0488 -1.3806
C 1.0133 0.7011 0.1407
C 1.1132 2.7263 2.0578
O -4.5643 -1.3474 -0.8258
C -0.1623 -1.3832 -0.4424
C 0.8955 -0.4172 -0.8745
H -0.4500 1.9254 -0.8415
H -0.3594 3.7212 0.8511
H 3.9572 -1.2487 -1.7480
C -3.4500 -0.8892 1.2327
H -2.0871 -3.0193 0.2463
SMILES: C=CO[C@@H](/C=C/CC(C)=O)c1ccccc1

29
C12H14O3
C -1.1504 0.5172 2.5153
H -1.8394 -2.9608 -4.1093
H 3.4862 0.9047 1.9882
H -1.1944 0.7383 3.5696
C 1.1516 0.3899 -0.1016
C 2.7944 1.7472 2.0136
H 1.3597 -0.3839 0.6275
H 1.8422 1.3723 2.3933
C -1.6505 -1.2385 -1.3299
C -1.0378 -1.6276 -2.4763
O -0.8983 -1.2664 0.8944
H -0.0454 -1.3522 -2.7853
O 2.6784 3.4928 0.3983
C -1.2258 -0.3908 -0.1847
H -4.0235 -3.0116 -2.4712
H 2.0248 1.8917 -1.3700
H -0.8202 -1.5385 2.8745
C 2.2670 1.3175 -0.4783
H -1.2621 1.3324 1.8182
H 3.1705 2.5237 2.6718
C -1.9719 -2.4667 -3.1639
H -2.0820 0.2205 0.1218
C 2.5927 2.3082 0.6303
C -0.0848 0.5042 -0.5786
H -0.3244 1.2729 -1.3055
H 3.1766 0.7422 -0.6745
C -3.0747 -2.5170 -2.3786
C -0.9571 -0.7501 2.1482
O -2.9016 -1.7716 -1.2572
SMILES: C=CO[C@@H](/C=C/CC(C)=O)c1ccco1

29
C12H14O3
H -1.5391 1.7318 -0.4339
C 1.0157 -0.3198 -1.6406
H -2.0160 -1.4947 -0.0477
H 1.6702 -0.0741 -2.4766
H 1.6050 -0.3451 -0.7261
H -0.6288 -1.2293 -3.6682
C 1.8156 0.4950 2.1462
H -3.7360 -1.7369 0.5881
O 0.2343 -2.4489 -0.9166
C 0.6901 1.0126 1.5928
O 0.7081 2.3713 1.6647
O -1.6057 0.5591 1.7864
H -0.5932 -2.9643 -3.2511
H -0.2538 -0.6910 0.8414
C 1.8662 2.7143 2.2857
H 0.8559 -2.1440 -3.8782
C -0.7565 0.9837 -0.4236
H 2.0551 -0.5512 2.2238
H 3.5418 1.5949 3.0964
H -3.4886 0.0277 2.2074
C -0.0289 -2.0374 -3.2491
C -0.0932 0.6999 -1.5449
C 2.5876 1.6120 2.6015
H 2.0273 3.7665 2.4288
C 0.4008 -1.6922 -1.8491
C -0.4769 0.3753 0.9309
C -2.6821 -0.2299 1.5362
H -0.3736 1.2154 -2.4547
C -2.8013 -1.2007 0.6301
SMILES: C=CO[C@@H](/C=C\CC(C)=O)c1ccco1

32
C11H20O
H -2.8671 -2.2940 -1.3492
H -2.3575 0.7206 -1.3031
H -2.0906 -2.7177 0.1817
H -0.7992 0.6797 -2.1342
H -0.4303 0.8774 2.7238
C 1.8146 2.6544 -0.0630
H -0.2823 2.2614 0.4788
H 1.5493 -0.1159 -0.0925
C -0.1502 -1.9284 -1.5763
H -2.1182 -0.3648 -2.6731
H 2.9715 1.3345 -1.3332
H 1.5373 3.3483 -0.8617
C 0.6446 0.4278 0.1534
H -0.6146 -2.4088 -2.4382
C -2.3831 -1.8891 -0.4597
H 3.8992 2.6505 -0.6186
C -1.1732 -1.0477 -0.8627
H 1.9828 3.2803 0.8180
H 0.2256 -2.7053 -0.9122
H -0.1130 -0.0411 4.2990
O -0.2321 -1.4972 1.2804
C -1.6346 0.0680 -1.7969
H -1.3496 0.1913 0.8785
C 3.1008 1.9344 -0.4326
C -0.2318 -0.0537 3.2276
H -3.1159 -1.2832 0.0767
H 0.6948 -1.3421 -1.9383
C 0.6444 1.7588 0.2119
H 3.4240 1.2708 0.3690
C -0.1026 -1.2237 2.5994
C -0.5686 -0.4151 0.4054
H 0.1257 -2.1307 3.1419
SMILES: C=CO[C@@H](/C=C/CC)C(C)(C)C

32
C11H20O
C -0.5492 1.3169 -3.4791
H -1.1579 2.0679 -2.9767
C -0.5285 -1.9554 2.0498
C -0.1070 0.0734 0.6628
H -0.9774 -0.2165 0.0671
H -2.8480 2.8700 0.4171
H -1.7908 2.2490 2.4852
H 1.3541 -3.0379 0.4189
H 0.6161 -0.4270 -3.0078
C 1.7373 -0.9074 2.0877
O -0.5660 0.8306 1.7879
C -2.0883 2.1049 0.4009
C 0.9026 1.0081 -1.4695
H 1.5347 1.4972 0.4562
H 2.5368 -0.4517 1.5035
H -0.7797 -0.2199 -1.9795
C 0.0267 0.3230 -2.4731
H -1.1696 0.8139 -4.2189
H 1.4723 -0.2318 2.8998
C -1.5151 1.7671 1.5576
H -0.8316 -1.3671 2.9131
H 1.6596 1.6632 -1.8907
H -1.4166 -2.1691 1.4521
H -1.8232 1.6684 -0.5481
H -0.1236 -2.9046 2.4023
H 0.2500 1.8375 -4.0065
H 0.0759 -2.3497 -0.5827
H 1.6850 -1.6168 -0.5769
C 0.5210 -1.2190 1.2192
C 0.8406 0.9155 -0.1394
H 2.1251 -1.8294 2.5224
C 0.9347 -2.1034 0.0452
SMILES: C=CO[C@@H](/C=C\CC)C(C)(C)C